## Fish of single atoms of H and O, H8O6, calculated

Start (Å):
O (2.81, -0.05, -0.01); O (1.96, 0.41, -0.06); O (1.02, 0.84, -0.01); O (0.12, 1.31, -0.10); H (-1.27, 0.21, 0.15); H (-2.02, -0.40, 0.03); O (-2.64, -0.87, -0.02); H (-2.58, -0.06, 0.03); H (-2.78, 1.04, 0.06); H (-2.08, 0.51, 0.00); H (-0.62, -0.92, -0.04); H (0.12, -1.27, 0.03); H (1.06, -0.84, -0.00); O (1.79, -0.42, 0.10)

Relaxed: HO3, HO2, H2O (water) and 2 H2 (hydrogen)
Energy released: 1914 kcal/mol, ±2%

Relaxed positions (Å):
O (4.43, -0.70, 0.19); O (3.56, 0.16, 0.15); O (0.13, 1.64, 0.01); O (-0.63, 0.67, 0.49); H (-1.55, 0.88, 0.23); H (-2.26, -1.34, -0.05); O (-2.89, -0.62, -0.04); H (-3.73, -1.01, 0.19); H (-2.30, 2.69, -0.54); H (-2.93, 2.29, -0.52); H (-0.52, -2.77, -0.38); H (-0.13, -2.20, -0.09); H (1.59, 0.32, 0.23); O (2.11, -0.51, 0.30)

Heated to 2200 K, 1.5 ps at each temperature: HO2, H2O, O2 (oxygen), 2 H2 (hydrogen) and HO

---

## Fish of single atoms of Mg and O, Mg8O7

Start (Å):
Mg (5.23, -0.05, -0.00); O (3.35, 0.88, -0.12); O (1.91, 1.69, 0.10); O (0.21, 2.34, -0.08); O (-1.14, 1.55, 0.10); Mg (-2.47, 0.33, 0.08); O (-3.79, -0.71, -0.01); Mg (-5.04, -1.91, 0.09); O (-4.98, 0.01, -0.03); Mg (-5.00, 1.72, 0.06); Mg (-3.91, 0.82, -0.05); Mg (-1.01, -1.61, -0.01); O (0.20, -2.37, 0.01); Mg (1.79, -1.49, -0.03); Mg (3.32, -0.87, 0.01)

Relaxed: Mg6O5 and Mg2O2
Energy released: 53.1 eV, ±2%

Relaxed positions (Å):
Mg (6.88, -2.00, -0.27); O (5.11, -1.61, -0.93); O (5.30, -1.39, 0.64); O (0.09, 1.71, -0.59); O (-0.45, 2.50, 0.37); Mg (-1.79, 1.03, 0.11); O (-3.62, 1.08, -0.18); Mg (-4.63, -0.53, 0.34); O (-6.28, 0.26, -0.14); Mg (-7.91, 1.02, -0.61); Mg (-5.27, 1.83, -0.64); Mg (-2.23, -1.84, 1.11); O (-0.92, -0.58, 0.70); Mg (0.85, -0.18, 0.22); Mg (3.54, -0.97, -0.02)

Heated to 2200 K, 1.5 ps at each temperature: Mg8O7

---

## Snake of single atoms of H, H12

Start (Å):
H 0.03 0.01 0.07
H 0.81 1.21 0.05
H 1.94 2.00 -0.01
H 3.04 1.21 -0.01
H 3.94 -0.17 0.08
H 4.82 -1.45 0.01
H 6.11 -2.04 0.01
H 7.09 -0.82 0.04
H 7.83 0.31 0.01
H 8.72 1.64 -0.09
H 10.09 1.86 0.04
H 11.07 0.73 -0.06

Relaxed: 5 H2 and 2 H
Energy released: 265 kcal/mol, ±2%